Computed isomers (isolated molecules, 298.15 K, machine-learned potential, ±1.4 kJ/mol):

C15H21N7OS:

{"isomer": "ONc1snnc1Cn1cncc1/N=N/[C@@H]1CCC[C@@H]2CCC[C@@H]21", "delta_h_relative_to_the_lowest_isomer_listed_kj_per_mol": 0.0}
{"isomer": "ONc1snnc1Cn1cncc1/N=N/[C@@H]1CCC[C@@H]2CCC[C@H]21", "delta_h_relative_to_the_lowest_isomer_listed_kj_per_mol": 2.3}
{"isomer": "ONc1snnc1Cn1cncc1/N=N/[C@@H]1CCC[C@H]2CCC[C@@H]21", "delta_h_relative_to_the_lowest_isomer_listed_kj_per_mol": 23.2}

C14H26N6:

{"isomer": "CNc1nnn(CCC[C@@H]2CC[C@H]3NCCC[C@@H]3C2)n1", "delta_h_relative_to_the_lowest_isomer_listed_kj_per_mol": 0.0}
{"isomer": "CNc1nnn(CCC[C@@H]2CC[C@@H]3NCCC[C@@H]3C2)n1", "delta_h_relative_to_the_lowest_isomer_listed_kj_per_mol": 11.1}
{"isomer": "CNc1nnn(CCC[C@@H]2CC[C@@H]3NCCC[C@H]3C2)n1", "delta_h_relative_to_the_lowest_isomer_listed_kj_per_mol": 23.2}
{"isomer": "CNc1nnn(CCC[C@@H]2CC[C@H]3NCCC[C@H]3C2)n1", "delta_h_relative_to_the_lowest_isomer_listed_kj_per_mol": 25.7}

C5H5ClN2O2:

{"isomer": "O=C(O)c1[nH]cnc1CCl", "delta_h_relative_to_the_lowest_isomer_listed_kj_per_mol": 0.0}
{"isomer": "CC(=O)Nc1coc(Cl)n1", "delta_h_relative_to_the_lowest_isomer_listed_kj_per_mol": 78.7}
{"isomer": "CC(=O)Nc1cc(Cl)no1", "delta_h_relative_to_the_lowest_isomer_listed_kj_per_mol": 176.0}
{"isomer": "CC(=O)Nc1cc(Cl)on1", "delta_h_relative_to_the_lowest_isomer_listed_kj_per_mol": 177.6}
{"isomer": "CC(=O)Nc1nocc1Cl", "delta_h_relative_to_the_lowest_isomer_listed_kj_per_mol": 194.6}
{"isomer": "O=C(CCl)Nc1cnoc1", "delta_h_relative_to_the_lowest_isomer_listed_kj_per_mol": 195.0}